Relaxed molecules, calculated positions (pm). Atoms in the order of the SMILES, hydrogens last

CS(=O)(=O)[C@@H](c1ccccc1)c1cccs1

Double bonds: S2=O3, S2=O4
Aromatic bonds: C6:C7, C6:C11, C7:C8, C8:C9, C9:C10, C10:C11, C12:C13, C12:S16, C13:C14, C14:C15, C15:S16

C1: at (6.2, -15.0, 301.6)
S2: at (86.6, -103.5, 171.4)
O3: at (87.7, -242.5, 205.9)
O4: at (209.7, -35.8, 141.8)
C5: at (-26.6, -82.9, 31.2)
C6: at (-60.1, 62.4, 7.5)
C7: at (35.3, 152.4, -40.1)
C8: at (1.9, 285.9, -58.5)
C9: at (-126.7, 330.9, -30.3)
C10: at (-222.3, 241.6, 16.6)
C11: at (-188.8, 107.9, 35.6)
C12: at (30.3, -155.2, -87.4)
C13: at (156.2, -151.1, -141.2)
C14: at (168.2, -231.8, -257.5)
C15: at (51.7, -295.3, -289.8)
S16: at (-72.7, -258.0, -178.8)
H17: at (-0.3, 90.2, 275.7)
H18: at (69.8, -29.5, 388.5)
H19: at (-92.0, -58.3, 319.1)
H20: at (-116.7, -135.0, 64.2)
H21: at (135.4, 118.1, -61.6)
H22: at (76.5, 355.0, -95.0)
H23: at (-152.3, 434.8, -45.1)
H24: at (-322.7, 275.6, 38.0)
H25: at (-263.4, 38.4, 71.9)
H26: at (237.2, -95.1, -97.5)
H27: at (259.4, -242.6, -314.1)
H28: at (32.7, -362.0, -372.2)

CC(=O)C[C@H]1C=C[C@H](CO)C=C1

Double bonds: C2=O3, C6=C7, C11=C12

C1: at (-155.6, -117.8, -371.6)
C2: at (-169.4, -58.8, -233.7)
O3: at (-271.0, -70.6, -168.8)
C4: at (-49.1, 16.9, -181.4)
C5: at (-57.1, 53.2, -32.8)
C6: at (-52.0, -70.5, 52.0)
C7: at (43.6, -94.7, 141.8)
C8: at (153.5, 1.5, 176.1)
C9: at (148.6, 33.7, 325.9)
O10: at (29.8, 99.9, 363.7)
C11: at (146.3, 126.2, 93.4)
C12: at (52.2, 149.7, 2.2)
H13: at (-121.6, -42.0, -442.1)
H14: at (-79.9, -196.3, -369.7)
H15: at (-250.5, -159.4, -403.9)
H16: at (-40.2, 107.7, -241.9)
H17: at (41.3, -41.3, -201.4)
H18: at (-154.1, 101.6, -17.7)
H19: at (-130.2, -143.6, 35.4)
H20: at (41.8, -187.9, 197.3)
H21: at (250.3, -47.4, 159.2)
H22: at (161.1, -59.4, 382.5)
H23: at (230.5, 100.5, 352.4)
H24: at (-43.8, 53.4, 322.8)
H25: at (221.8, 201.6, 112.7)
H26: at (53.5, 243.3, -52.5)

CN(/C=C/CCl)CCc1ccccc1

Double bond: C3=C4
Aromatic bonds: C9:C10, C9:C14, C10:C11, C11:C12, C12:C13, C13:C14

C1: at (-155.3, 75.3, 92.6)
N2: at (-67.9, -21.2, 155.8)
C3: at (52.8, 22.7, 203.0)
C4: at (98.4, 149.4, 203.9)
C5: at (230.6, 181.5, 261.7)
Cl6: at (353.5, 216.9, 132.0)
C7: at (-76.7, -160.8, 117.0)
C8: at (14.0, -200.2, -0.4)
C9: at (-10.1, -116.0, -122.5)
C10: at (75.4, -10.4, -153.8)
C11: at (48.9, 72.7, -262.1)
C12: at (-63.7, 51.1, -340.8)
C13: at (-149.3, -54.6, -311.0)
C14: at (-122.3, -137.4, -202.6)
H15: at (-111.7, 119.1, 2.3)
H16: at (-248.4, 26.3, 65.7)
H17: at (-177.2, 155.5, 163.2)
H18: at (114.6, -55.9, 245.3)
H19: at (42.6, 229.8, 158.2)
H20: at (230.0, 271.0, 323.1)
H21: at (271.3, 98.6, 318.8)
H22: at (-51.1, -222.4, 203.6)
H23: at (-180.7, -181.5, 92.1)
H24: at (118.0, -190.2, 30.6)
H25: at (-3.1, -305.8, -22.8)
H26: at (162.3, 8.1, -91.8)
H27: at (116.0, 154.5, -284.6)
H28: at (-84.7, 115.7, -424.8)
H29: at (-236.4, -72.5, -372.2)
H30: at (-189.2, -219.5, -179.8)

C=C(C)[C@@H]1C[C@@H]1OC

Double bond: C1=C2

C1: at (154.4, -105.4, -47.5)
C2: at (115.1, 16.5, -9.7)
C3: at (164.9, 139.9, -79.4)
C4: at (18.0, 42.7, 99.5)
C5: at (-26.4, -63.4, 197.6)
C6: at (-123.0, -15.4, 96.0)
O7: at (-156.9, -105.7, -3.3)
C8: at (-195.1, -39.4, -122.2)
H9: at (119.2, -195.2, 1.1)
H10: at (223.1, -117.6, -130.1)
H11: at (231.6, 114.8, -161.5)
H12: at (81.5, 198.3, -118.9)
H13: at (218.6, 204.4, -9.7)
H14: at (23.0, 143.1, 139.5)
H15: at (-40.1, -34.7, 300.6)
H16: at (12.0, -163.1, 181.7)
H17: at (-203.8, 50.5, 126.3)
H18: at (-112.2, 19.2, -162.5)
H19: at (-280.5, 26.6, -104.2)
H20: at (-223.5, -116.0, -193.7)